Calculated conformers (isolated molecules, atoms numbered as in the SMILES, hydrogens last, machine-learned potential, ±0.1 kcal/mol)

Cc1cccc(S(=O)(=O)NCC(F)(F)F)c1:

conformer: shape, relative energy (kcal/mol)
- 1: C5-C6-S7-O8 33°; C6-S7-N10-C11 -80°; S7-N10-C11-C12 107°; N10-C11-C12-F13 -64°, 0.00
- 2: C5-C6-S7-O8 147°; C6-S7-N10-C11 78°; S7-N10-C11-C12 -108°; N10-C11-C12-F13 -56°, 0.05
- 3: C5-C6-S7-O8 -28°; C6-S7-N10-C11 63°; S7-N10-C11-C12 162°; N10-C11-C12-F13 56°, 0.07
- 4: C5-C6-S7-O8 138°; C6-S7-N10-C11 84°; S7-N10-C11-C12 -161°; N10-C11-C12-F13 -176°, 0.55
- 5: C5-C6-S7-O8 39°; C6-S7-N10-C11 -83°; S7-N10-C11-C12 158°; N10-C11-C12-F13 177°, 0.62

N#Cc1cscc1CO:

- 1: C6-C7-C8-O9 0°; C7-C8-O9-H14 -180°, 0.00
- 2: C6-C7-C8-O9 107°; C7-C8-O9-H14 -57°, 1.03

C=C[C@@]12CC[C@@H]1S2:

- 1: C1-C2-C3-C4 13°, 0.00
- 2: C1-C2-C3-C4 -117°, 2.35

C=C[C@@H](O)OC/C=C\P(C)C:

- 1: C1-C2-C3-O4 -137°; C2-C3-O4-H16 65°; C2-C3-O5-C6 173°; C3-O5-C6-C7 115°; O5-C6-C7-C8 -9°, 0.00
- 2: C1-C2-C3-O4 17°; C2-C3-O4-H16 53°; C2-C3-O5-C6 170°; C3-O5-C6-C7 -179°; O5-C6-C7-C8 134°, 0.77
- 3: C1-C2-C3-O4 15°; C2-C3-O4-H16 54°; C2-C3-O5-C6 168°; C3-O5-C6-C7 173°; O5-C6-C7-C8 133°, 0.79
- 4: C1-C2-C3-O4 -125°; C2-C3-O4-H16 53°; C2-C3-O5-C6 169°; C3-O5-C6-C7 -180°; O5-C6-C7-C8 92°, 1.19
- 5: C1-C2-C3-O4 17°; C2-C3-O4-H16 54°; C2-C3-O5-C6 169°; C3-O5-C6-C7 -178°; O5-C6-C7-C8 94°, 1.36

C/N=C(/Cc1ccc(F)cc1)c1ccc(C)cc1:

- 1: N2-C3-C4-C5 109°; C3-C4-C5-C6 104°; N2-C3-C12-C13 117°, 0.00
- 2: N2-C3-C4-C5 -112°; C3-C4-C5-C6 -105°; N2-C3-C12-C13 64°, 0.00
- 3: N2-C3-C4-C5 109°; C3-C4-C5-C6 96°; N2-C3-C12-C13 116°, 0.02
- 4: N2-C3-C4-C5 -113°; C3-C4-C5-C6 71°; N2-C3-C12-C13 63°, 0.03
- 5: N2-C3-C4-C5 109°; C3-C4-C5-C6 -65°; N2-C3-C12-C13 -104°, 0.24

C/N=C(\Cc1ccc(F)cc1)c1ccc(C)cc1:

- 1: N2-C3-C4-C5 96°; C3-C4-C5-C6 157°; N2-C3-C12-C13 -166°, 0.00
- 2: N2-C3-C4-C5 96°; C3-C4-C5-C6 -23°; N2-C3-C12-C13 13°, 0.01
- 3: N2-C3-C4-C5 -96°; C3-C4-C5-C6 25°; N2-C3-C12-C13 -13°, 0.08
- 4: N2-C3-C4-C5 83°; C3-C4-C5-C6 23°; N2-C3-C12-C13 15°, 0.29
- 5: N2-C3-C4-C5 -74°; C3-C4-C5-C6 -35°; N2-C3-C12-C13 159°, 0.47